Electron affinities of radicals (calculated, isolated molecules, 298.15 K, ±0.02 eV)

radical                    anion                       electron affinity (eV)
[NH]c1cccc(C=CC(F)(F)F)c1  [NH-]c1cccc(C=CC(F)(F)F)c1  2.090
C=C(C)CC(F)CC[O]           C=C(C)CC(F)CC[O-]           2.228